## Conformers (calculated, gas phase, atoms numbered as in the SMILES, hydrogens last, machine-learned potential, ±0.4 kJ/mol)

### C[C@H]1CC[C@H](C(=O)O)[C@H](C#N)C1

{"conformer": "1", "shape": "C4-C5-C6-O7 8°; C5-C6-O8-H22 180°; C1 on C2 equatorial; C6 on C5 equatorial; C10 on C9 axial", "relative_energy_kj_per_mol": 0.0}
{"conformer": "2", "shape": "C4-C5-C6-O7 166°; C5-C6-O8-H22 -3°; C1 on C2 equatorial; C6 on C5 equatorial; C10 on C9 axial", "relative_energy_kj_per_mol": 22.5}
{"conformer": "3", "shape": "C4-C5-C6-O7 -2°; C5-C6-O8-H22 177°", "relative_energy_kj_per_mol": 27.1}
{"conformer": "4", "shape": "C4-C5-C6-O7 -9°; C5-C6-O8-H22 -3°; C1 on C2 equatorial; C6 on C5 equatorial; C10 on C9 axial", "relative_energy_kj_per_mol": 29.5}
{"conformer": "5", "shape": "C4-C5-C6-O7 -116°; C5-C6-O8-H22 179°", "relative_energy_kj_per_mol": 29.5}

### C[C@H]1CC[C@H](C(=O)O)[C@@H](C#N)C1

{"conformer": "1", "shape": "C4-C5-C6-O7 -87°; C5-C6-O8-H22 -178°; C1 on C2 equatorial; C6 on C5 equatorial; C10 on C9 equatorial", "relative_energy_kj_per_mol": 0.0}
{"conformer": "2", "shape": "C4-C5-C6-O7 90°; C5-C6-O8-H22 179°; C1 on C2 equatorial; C6 on C5 equatorial; C10 on C9 equatorial", "relative_energy_kj_per_mol": 3.5}
{"conformer": "3", "shape": "C4-C5-C6-O7 -14°; C5-C6-O8-H22 8°; C1 on C2 equatorial; C6 on C5 equatorial; C10 on C9 equatorial", "relative_energy_kj_per_mol": 19.7}
{"conformer": "4", "shape": "C4-C5-C6-O7 -122°; C5-C6-O8-H22 179°", "relative_energy_kj_per_mol": 22.7}
{"conformer": "5", "shape": "C4-C5-C6-O7 -96°; C5-C6-O8-H22 -177°", "relative_energy_kj_per_mol": 23.3}

### C[C@H]1CC[C@@H](C(=O)O)[C@H](C#N)C1

{"conformer": "1", "shape": "C4-C5-C6-O7 131°; C5-C6-O8-H22 -178°; C1 on C2 equatorial; C6 on C5 axial; C10 on C9 axial", "relative_energy_kj_per_mol": 0.0}
{"conformer": "2", "shape": "C4-C5-C6-O7 -14°; C5-C6-O8-H22 177°; C1 on C2 equatorial; C6 on C5 axial; C10 on C9 axial", "relative_energy_kj_per_mol": 2.7}
{"conformer": "3", "shape": "C4-C5-C6-O7 129°; C5-C6-O8-H22 2°; C1 on C2 equatorial; C6 on C5 axial; C10 on C9 axial", "relative_energy_kj_per_mol": 21.0}
{"conformer": "4", "shape": "C4-C5-C6-O7 94°; C5-C6-O8-H22 177°", "relative_energy_kj_per_mol": 23.4}
{"conformer": "5", "shape": "C4-C5-C6-O7 96°; C5-C6-O8-H22 177°", "relative_energy_kj_per_mol": 24.5}

### C[C@H]1CC[C@@H](C(=O)O)[C@@H](C#N)C1

{"conformer": "1", "shape": "C4-C5-C6-O7 105°; C5-C6-O8-H22 179°; C1 on C2 equatorial; C6 on C5 axial; C10 on C9 equatorial", "relative_energy_kj_per_mol": 0.0}
{"conformer": "2", "shape": "C4-C5-C6-O7 -51°; C5-C6-O8-H22 177°; C1 on C2 equatorial; C6 on C5 axial; C10 on C9 equatorial", "relative_energy_kj_per_mol": 5.6}
{"conformer": "3", "shape": "C4-C5-C6-O7 -7°; C5-C6-O8-H22 -179°; C1 on C2 axial; C6 on C5 equatorial; C10 on C9 axial", "relative_energy_kj_per_mol": 6.4}
{"conformer": "4", "shape": "C4-C5-C6-O7 -4°; C5-C6-O8-H22 -4°; C1 on C2 equatorial; C6 on C5 axial; C10 on C9 equatorial; hydrogen bond O8-H···N11 2.28 Å", "relative_energy_kj_per_mol": 15.0}
{"conformer": "5", "shape": "C4-C5-C6-O7 -9°; C5-C6-O8-H22 179°", "relative_energy_kj_per_mol": 21.8}

### COC(=O)Nc1ccc([C@H](C)[C@H](CO)C[C@H]2OCCC[C@H]2S)cc1

{"conformer": "1", "shape": "C1-O2-C3-O4 0°; O2-C3-N5-C6 -180°; C3-N5-C6-C7 3°; C8-C9-C10-C11 -127°; C9-C10-C12-C13 -57°; C15 on C16 equatorial; S22 on C21 axial; hydrogen bond O14-H···O17 1.85 Å", "relative_energy_kj_per_mol": 0.0}
{"conformer": "2", "shape": "C1-O2-C3-O4 0°; O2-C3-N5-C6 178°; C3-N5-C6-C7 -178°; C8-C9-C10-C11 57°; C9-C10-C12-C13 -59°; C15 on C16 equatorial; S22 on C21 axial", "relative_energy_kj_per_mol": 17.7}
{"conformer": "3", "shape": "C1-O2-C3-O4 0°; O2-C3-N5-C6 -179°; C3-N5-C6-C7 2°; C8-C9-C10-C11 -145°; C9-C10-C12-C13 58°; C15 on C16 equatorial; S22 on C21 axial", "relative_energy_kj_per_mol": 17.9}
{"conformer": "4", "shape": "C1-O2-C3-O4 0°; O2-C3-N5-C6 178°; C3-N5-C6-C7 -177°; C8-C9-C10-C11 -145°; C9-C10-C12-C13 54°; C15 on C16 equatorial; S22 on C21 axial", "relative_energy_kj_per_mol": 22.8}
{"conformer": "5", "shape": "C1-O2-C3-O4 0°; O2-C3-N5-C6 -178°; C3-N5-C6-C7 174°; C8-C9-C10-C11 -120°; C9-C10-C12-C13 -48°; C15 on C16 equatorial; S22 on C21 axial", "relative_energy_kj_per_mol": 24.3}

### COC(=O)Nc1ccc([C@H](C)[C@H](CO)C[C@@H]2OCCC[C@@H]2S)cc1

{"conformer": "1", "shape": "C1-O2-C3-O4 0°; O2-C3-N5-C6 -177°; C3-N5-C6-C7 -6°; C8-C9-C10-C11 64°; C9-C10-C12-C13 -63°; C15 on C16 equatorial; S22 on C21 axial", "relative_energy_kj_per_mol": 0.0}
{"conformer": "2", "shape": "C1-O2-C3-O4 0°; O2-C3-N5-C6 179°; C3-N5-C6-C7 -2°; C8-C9-C10-C11 126°; C9-C10-C12-C13 -160°; C15 on C16 equatorial; S22 on C21 axial; hydrogen bond O14-H···O17 1.83 Å", "relative_energy_kj_per_mol": 0.7}
{"conformer": "3", "shape": "C1-O2-C3-O4 0°; O2-C3-N5-C6 -178°; C3-N5-C6-C7 175°; C8-C9-C10-C11 37°; C9-C10-C12-C13 54°; C15 on C16 equatorial; S22 on C21 axial", "relative_energy_kj_per_mol": 4.5}
{"conformer": "4", "shape": "C1-O2-C3-O4 -1°; O2-C3-N5-C6 -9°; C3-N5-C6-C7 -145°; C8-C9-C10-C11 -160°; C9-C10-C12-C13 -166°; C15 on C16 equatorial; S22 on C21 axial; hydrogen bond O14-H···O17 1.83 Å", "relative_energy_kj_per_mol": 6.3}
{"conformer": "5", "shape": "C1-O2-C3-O4 -1°; O2-C3-N5-C6 -6°; C3-N5-C6-C7 -152°; C8-C9-C10-C11 -123°; C9-C10-C12-C13 -54°; C15 on C16 equatorial; S22 on C21 axial", "relative_energy_kj_per_mol": 7.4}